**Reaction energies (calculated, isolated molecules, 298.15 K, ±3 kJ/mol)**

reaction	ΔH (kJ/mol)	ΔG (kJ/mol)	log10 K
CC(=O)NCC(C=O)C1CO1 + hydrogen cyanide, C#N → CC(=O)NCC(C(O)C#N)C1CO1	-76	-22	3.9
CC(=O)NCC(C=O)C1CO1 + hydrogen, [H][H] → CC(=O)NCC(CO)C1CO1	-87	-46	8.1
NC(=O)c1cncc([N+](=O)[O-])c1 + chlorine, ClCl → NC(=O)c1cc([N+](=O)[O-])cnc1Cl + hydrogen chloride, Cl	-116	-114	19.9
NC(=O)c1cncc([N+](=O)[O-])c1 + water, O → ammonia, N + O=C(O)c1cncc([N+](=O)[O-])c1	2	3	-0.5
CSC(CS)C(=O)NCCc1ccccc1 + hydrogen peroxide, OO → CS(=O)C(CS)C(=O)NCCc1ccccc1 + water, O	-217	-209	36.7
CSC(CS)C(=O)NCCc1ccccc1 + chlorine, ClCl → CSC(C(=O)NCCc1ccccc1)C(S)Cl + hydrogen chloride, Cl	-111	-109	19.1
CC(=O)Oc1cccc(NC(=O)CBr)c1 + methane, C → ethane, CC + O=COc1cccc(NC(=O)CBr)c1	43	42	-7.3
CC(=O)Oc1cccc(NC(=O)CBr)c1 + methane, C → CC(=O)Oc1cccc(NC=O)c1 + bromoethane, CCBr	28	18	-3.2
CC(C)(C)C1CCCSC1 + hydrogen peroxide, OO → CC(C)(C)C1CCCS(=O)C1 + water, O	-223	-217	38.0
CC(C)(C)C1CCCSC1 + chlorine, ClCl → CC(C)(C)C1CSCCC1Cl + hydrogen chloride, Cl	-128	-122	21.5
OCc1coc(Br)n1 + chlorine, ClCl → OCc1nc(Br)oc1Cl + hydrogen chloride, Cl	-105	-103	18.0
OCc1coc(Br)n1 + chlorine, ClCl → OC(Cl)c1coc(Br)n1 + hydrogen chloride, Cl	-133	-129	22.6